Dissociation curves of C[S@@](=O)/C=C/Cl and CSC (dimethyl sulfide), S···S, computed (isolated molecules, molecules kept rigid in the shapes that they have in contact, zero with the same shapes far apart, ±0.4 kJ/mol)

distance (Å): interaction energy (kJ/mol)
3.22: -15
3.42: -20
3.62: -22
3.82: -21
4.02: -19
4.32: -15
4.62: -12
5.12: -8
5.62: -5
6.62: -2
7.62: -1
9.62: 0